Calculated reaction enthalpies from bond strengths (gas phase, 298.15 K, bond dissociation enthalpies in kJ/mol, machine-learned potential, ±2 kJ/mol)

C#CN1CC([N+](=O)[O-])CC1=O + CCl → C + C#CN1C(=O)CC([N+](=O)[O-])C1Cl
Broken: H-C in C#CN1CC([N+](=O)[O-])CC1=O 387.3, C-Cl in CCl 349.7
Formed: H-C in C 438.0, C-Cl in C#CN1C(=O)CC([N+](=O)[O-])C1Cl 320.6
ΔH = 737.0 - 758.6 = -21.6 kJ/mol